Tautomeric equilibria, computed (gas phase, 298.15 K, machine-learned potential, ±0.4 kcal/mol)

tautomer A: tautomer B | ΔH (A to B) (kcal/mol) | ΔG (A to B) (kcal/mol)
C=CC(OC#N)=C(O)O: C=CC(OC#N)C(=O)O | -18.0 | -17.9
C=C(C)C=C=[N+]([O-])O: C=C(C)C=C[N+](=O)[O-] | -41.8 | -40.8
N=C(O)c1csc(O)n1: NC(=O)c1csc(O)n1 | -12.3 | -12.7
N=C(O)c1csc(=O)[nH]1: NC(=O)c1csc(O)n1 | -6.6 | -7.0
C#CCC(C)=C(O)O: C#CCC(C)C(=O)O | -24.1 | -24.1